Computed reaction thermochemistry (isolated molecules, 298.15 K, ±4 kJ/mol)

reaction                                                                                       ΔH (kJ/mol)
O=C(NC(Br)C1CC1)c1ccccc1 + O[N+](=O)[O-] → O=C(NC(Br)C1CC1)c1ccccc1[N+](=O)[O-] + O            -103
O=C(NC(Br)[N+](=O)[O-])c1ccccc1 + 3 [H][H] → NC(Br)NC(=O)c1ccccc1 + 2 O                        -478
O=C(NC(C(=O)O)C(=O)O)c1ccccc1 + O[N+](=O)[O-] → O=C(NC(C(=O)O)C(=O)O)c1ccccc1[N+](=O)[O-] + O  -90
O=C(NC(C(=O)O)C(F)(F)F)c1ccccc1 + ClCl → O=C(NC(Cl)(C(=O)O)C(F)(F)F)c1ccccc1 + Cl              -82
O=C(NC(C(=O)O)C1CC1)c1ccccc1 → O=C(NCC1CC1)c1ccccc1 + O=C=O                                    -21
O=C(NC(C1CC1)C1CC1)c1ccccc1 + ClCl → O=C(NC(C1CC1)C1CC1)c1cccc(Cl)c1 + Cl                      -122